**Electron affinities of radicals, calculated (isolated molecules, 298.15 K, from a machine-learned potential, ±0.5 kcal/mol)**

radical: anion; electron affinity (kcal/mol)
COC1COC2C3=C(CC12F)[N]N=C3: COC1COC2c3cn[n-]c3CC12F; 75.0
C=CCC1[N]C(=O)C1c1ccc(Cl)cc1: C=CCC1[N-]C(=O)C1c1ccc(Cl)cc1; 74.2
C=CCC1NC(=O)[C]1c1ccc(Cl)cc1: C=CCC1NC(=O)[C-]1c1ccc(Cl)cc1; 51.5
ClCCOC1C[N]1: ClCCOC1C[N-]1; 38.4
CC(C)(C)C1COC(=O)[C]1[SiH3]: CC(C)(C)C1COC(=O)[C-]1[SiH3]; 55.0
O=C(OCF)[C](O)CO: O=C(OCF)[C-](O)CO; 43.4
[O]C(CO)C(=O)OCF: O=C(OCF)C([O-])CO; 70.8
[O]CC(O)C(=O)OCF: O=C(OCF)C(O)C[O-]; 66.1
C=C[CH]C(=O)COO: C=C[CH-]C(=O)COO; 56.0
C=CCC(=O)CO[O]: C=CCC(=O)CO[O-]; 45.4
[NH]C(=O)C1CCN(C=O)CC1: [NH-]C(=O)C1CCN(C=O)CC1; 73.7
NC(=O)[C]1CCN(C=O)CC1: NC(=O)[C-]1CCN(C=O)CC1; 41.2
C=Cc1c(OP(C)C)c([N+](=O)[O-])cc(C(F)(F)F)c1N([O])C#N: C=Cc1c(OP(C)C)c([N+](=O)[O-])cc(C(F)(F)F)c1N([O-])C#N; 63.8
CCC=N[CH]C=O: CCC=N[CH-]C=O; 45.4
C=COC(=O)[CH]F: C=COC(=O)[CH-]F; 46.9